Computed conformers (isolated molecules, atoms numbered as in the SMILES, hydrogens last, machine-learned potential, ±0.1 kcal/mol):

CC(=O)NCCO:

conformer	shape	ΔE (kcal/mol)
1	C1-C2-N4-C5 -173°; C2-N4-C5-C6 -66°; N4-C5-C6-O7 86°; C5-C6-O7-H16 -45°; hydrogen bond O7-H···O3 1.85 Å	0.00
2	C1-C2-N4-C5 177°; C2-N4-C5-C6 -102°; N4-C5-C6-O7 -61°; C5-C6-O7-H16 174°	1.15
3	C1-C2-N4-C5 -175°; C2-N4-C5-C6 -83°; N4-C5-C6-O7 -61°; C5-C6-O7-H16 70°	1.55
4	C1-C2-N4-C5 -177°; C2-N4-C5-C6 -151°; N4-C5-C6-O7 -56°; C5-C6-O7-H16 -72°	1.64
5	C1-C2-N4-C5 -178°; C2-N4-C5-C6 80°; N4-C5-C6-O7 -178°; C5-C6-O7-H16 74°	2.38

16
CC(=O)NCCO conformer 1, 0.00 kcal/mol
C -1.487 -1.693 -1.162
C -0.909 -0.494 -0.458
O -1.427 0.613 -0.557
N 0.196 -0.714 0.287
C 0.802 0.296 1.146
C 1.400 1.489 0.407
O 0.465 2.501 0.131
H -0.851 -2.573 -1.103
H -1.659 -1.436 -2.204
H -2.452 -1.920 -0.712
H 0.549 -1.651 0.332
H 1.586 -0.213 1.706
H 0.060 0.666 1.856
H 1.892 1.130 -0.504
H 2.163 1.939 1.043
H -0.329 2.061 -0.208

16
CC(=O)NCCO conformer 2, 1.15 kcal/mol
C 0.512 -2.547 -0.274
C -0.434 -1.380 -0.132
O -1.579 -1.423 -0.551
N 0.065 -0.305 0.535
C -0.694 0.915 0.689
C -0.227 1.985 -0.269
O 1.135 2.254 0.045
H 0.205 -3.324 0.423
H 1.547 -2.282 -0.070
H 0.425 -2.946 -1.280
H 1.050 -0.265 0.720
H -0.590 1.278 1.712
H -1.737 0.673 0.501
H -0.840 2.882 -0.148
H -0.327 1.624 -1.296
H 1.489 2.861 -0.605

16
CC(=O)NCCO conformer 3, 1.55 kcal/mol
C -1.062 -2.287 -0.271
C -0.226 -1.193 0.346
O -0.013 -1.137 1.544
N 0.276 -0.268 -0.516
C 1.182 0.769 -0.057
C 0.436 1.944 0.549
O -0.424 2.563 -0.393
H -2.020 -2.323 0.241
H -0.561 -3.238 -0.106
H -1.227 -2.150 -1.338
H 0.136 -0.397 -1.500
H 1.763 1.109 -0.912
H 1.853 0.341 0.688
H -0.116 1.608 1.428
H 1.150 2.704 0.858
H -1.148 1.957 -0.561

16
CC(=O)NCCO conformer 4, 1.64 kcal/mol
C -2.036 -0.369 1.686
C -0.890 0.478 1.190
O -0.648 1.579 1.654
N -0.143 -0.073 0.199
C 1.026 0.584 -0.334
C 1.225 0.169 -1.775
O 1.318 -1.246 -1.901
H -2.299 -1.169 0.998
H -1.755 -0.804 2.644
H -2.895 0.274 1.849
H -0.326 -1.012 -0.107
H 1.916 0.337 0.254
H 0.875 1.660 -0.257
H 2.108 0.659 -2.189
H 0.359 0.459 -2.366
H 2.164 -1.524 -1.545

CC(=O)O[C@H](O)CBr:

conformer	shape	ΔE (kcal/mol)
1	C1-C2-O4-C5 -178°; C2-O4-C5-O6 -68°; O4-C5-O6-H13 71°; O4-C5-C7-Br8 -66°; hydrogen bond O6-H···O3 2.16 Å	0.00
2	C1-C2-O4-C5 -178°; C2-O4-C5-O6 -66°; O4-C5-O6-H13 74°; O4-C5-C7-Br8 -168°; hydrogen bond O6-H···O3 2.18 Å	0.61
3	C1-C2-O4-C5 -180°; C2-O4-C5-O6 -64°; O4-C5-O6-H13 70°; O4-C5-C7-Br8 62°; hydrogen bond O6-H···O3 2.13 Å	1.33
4	C1-C2-O4-C5 178°; C2-O4-C5-O6 -158°; O4-C5-O6-H13 -71°; O4-C5-C7-Br8 64°	1.59
5	C1-C2-O4-C5 177°; C2-O4-C5-O6 57°; O4-C5-O6-H13 -63°; O4-C5-C7-Br8 -57°; hydrogen bond O6-H···O3 2.04 Å	1.73

15
CC(=O)O[C@H](O)CBr conformer 1, 0.00 kcal/mol
C -0.284 -0.003 -2.527
C -0.150 0.609 -1.170
O -0.155 1.794 -0.929
O -0.003 -0.328 -0.217
C 0.082 0.198 1.116
O 1.251 0.918 1.302
C 0.138 -0.981 2.052
Br -1.519 -1.974 2.022
H -0.493 0.772 -3.255
H 0.645 -0.510 -2.780
H -1.076 -0.748 -2.520
H -0.803 0.811 1.282
H 1.149 1.732 0.797
H 0.285 -0.631 3.067
H 0.933 -1.658 1.761

15
CC(=O)O[C@H](O)CBr conformer 2, 0.61 kcal/mol
C -2.246 0.708 -1.092
C -0.764 0.685 -0.889
O 0.044 1.294 -1.548
O -0.417 -0.116 0.136
C 1.005 -0.149 0.403
O 1.697 -0.735 -0.634
C 1.134 -1.003 1.637
Br 2.915 -0.859 2.372
H -2.738 1.009 -0.170
H -2.489 1.396 -1.893
H -2.591 -0.293 -1.340
H 1.325 0.878 0.579
H 1.714 -0.095 -1.353
H 0.444 -0.674 2.403
H 0.968 -2.046 1.388

15
CC(=O)O[C@H](O)CBr conformer 3, 1.33 kcal/mol
C -1.209 -0.687 -2.133
C -0.978 0.130 -0.902
O -1.605 1.113 -0.583
O 0.042 -0.355 -0.173
C 0.316 0.382 1.031
O 0.732 1.669 0.769
C 1.386 -0.369 1.776
Br 3.041 -0.484 0.785
H -1.392 -1.723 -1.858
H -2.053 -0.285 -2.681
H -0.313 -0.663 -2.750
H -0.605 0.374 1.622
H -0.036 2.136 0.421
H 1.609 0.148 2.703
H 1.065 -1.386 1.973

15
CC(=O)O[C@H](O)CBr conformer 4, 1.59 kcal/mol
C -0.126 -0.137 -2.528
C 0.497 0.024 -1.176
O 1.533 0.594 -0.941
O -0.259 -0.556 -0.224
C 0.265 -0.510 1.113
O -0.325 -1.524 1.829
C 0.057 0.862 1.718
Br -1.836 1.261 1.894
H 0.500 0.343 -3.272
H -1.118 0.308 -2.526
H -0.238 -1.195 -2.754
H 1.335 -0.710 1.071
H -1.248 -1.284 1.976
H 0.470 0.889 2.721
H 0.493 1.635 1.098

CC(=O)O[C@H](O)CC#N:

conformer	shape	ΔE (kcal/mol)
1	C1-C2-O4-C5 -177°; C2-O4-C5-O6 -68°; O4-C5-O6-H14 71°; O4-C5-C7-C8 -61°; hydrogen bond O6-H···O3 2.16 Å	0.00
2	C1-C2-O4-C5 -179°; C2-O4-C5-O6 -67°; O4-C5-O6-H14 74°; O4-C5-C7-C8 -172°; hydrogen bond O6-H···O3 2.19 Å	0.77
3	C1-C2-O4-C5 178°; C2-O4-C5-O6 56°; O4-C5-O6-H14 -63°; O4-C5-C7-C8 -55°; hydrogen bond O6-H···O3 2.04 Å	2.33
4	C1-C2-O4-C5 176°; C2-O4-C5-O6 -158°; O4-C5-O6-H14 -63°; O4-C5-C7-C8 63°	2.69
5	C1-C2-O4-C5 -178°; C2-O4-C5-O6 55°; O4-C5-O6-H14 -66°; O4-C5-C7-C8 -169°; hydrogen bond O6-H···O3 2.07 Å	3.34

16
CC(=O)O[C@H](O)CC#N conformer 1, 0.00 kcal/mol
C -0.524 -2.285 -1.234
C 0.378 -1.155 -0.859
O 1.497 -0.975 -1.276
O -0.202 -0.334 0.039
C 0.596 0.807 0.390
O 1.724 0.449 1.100
C -0.263 1.656 1.303
C -1.479 2.114 0.636
N -2.432 2.481 0.095
H -0.052 -2.884 -2.004
H -0.718 -2.894 -0.353
H -1.478 -1.895 -1.582
H 0.847 1.324 -0.537
H 2.310 0.007 0.475
H -0.524 1.068 2.181
H 0.320 2.516 1.626

16
CC(=O)O[C@H](O)CC#N conformer 2, 0.77 kcal/mol
C 1.533 1.319 -1.999
C 1.286 0.674 -0.672
O 2.102 0.530 0.204
O 0.010 0.252 -0.558
C -0.294 -0.352 0.713
O 0.384 -1.538 0.892
C -1.778 -0.652 0.651
C -2.286 -1.097 1.946
N -2.694 -1.427 2.975
H 2.561 1.658 -2.050
H 1.334 0.601 -2.791
H 0.851 2.156 -2.131
H -0.052 0.374 1.488
H 1.302 -1.310 1.077
H -1.941 -1.430 -0.092
H -2.317 0.242 0.344

16
CC(=O)O[C@H](O)CC#N conformer 3, 2.33 kcal/mol
C 1.250 -1.884 -1.167
C 0.584 -1.093 -0.088
O -0.087 -1.557 0.807
O 0.820 0.222 -0.229
C 0.198 1.107 0.722
O 0.516 0.800 2.026
C -1.315 1.160 0.492
C -1.645 1.532 -0.881
N -1.888 1.826 -1.972
H 0.843 -1.587 -2.131
H 1.080 -2.941 -0.996
H 2.315 -1.665 -1.176
H 0.645 2.071 0.499
H 0.168 -0.084 2.199
H -1.758 0.194 0.722
H -1.729 1.900 1.174

16
CC(=O)O[C@H](O)CC#N conformer 4, 2.69 kcal/mol
C 1.204 1.635 1.702
C 0.160 1.235 0.707
O -0.466 1.980 -0.002
O -0.015 -0.105 0.700
C -1.052 -0.599 -0.159
O -1.425 -1.839 0.308
C -0.551 -0.627 -1.602
C 0.567 -1.559 -1.734
N 1.428 -2.329 -1.780
H 1.456 2.679 1.560
H 0.809 1.484 2.705
H 2.084 1.007 1.593
H -1.915 0.057 -0.087
H -0.672 -2.436 0.240
H -0.247 0.373 -1.904
H -1.364 -0.955 -2.248